Acidities, calculated (gas phase, 298.15 K, machine-learned potential, ±0.03 eV):

CC(=O)Oc1ccc(C(N)=O)cc1CO

| ion formed | atom | deprotonation enthalpy (eV) |
| --- | --- | --- |
| [CH2-]C(=O)Oc1ccc(C(N)=O)cc1CO | C | 15.148 |
| CC(=O)Oc1ccc(C([NH-])=O)cc1CO | N | 15.222 |
| CC(=O)Oc1ccc(C(N)=O)cc1C[O-] | O | 15.657 |

NCCNC(=O)c1cccc([N+](=O)[O-])c1

| ion formed | atom | deprotonation enthalpy (eV) |
| --- | --- | --- |
| NCC[N-]C(=O)c1cccc([N+](=O)[O-])c1 | N | 14.824 |

CC1C(=O)NC(=O)C1c1ccc([N+](=O)[O-])cc1

| ion formed | atom | deprotonation enthalpy (eV) |
| --- | --- | --- |
| CC1C(=O)NC(=O)[C-]1c1ccc([N+](=O)[O-])cc1 | C | 14.106 |
| CC1C(=O)[N-]C(=O)C1c1ccc([N+](=O)[O-])cc1 | N | 14.396 |
| C[C-]1C(=O)NC(=O)C1c1ccc([N+](=O)[O-])cc1 | C | 15.016 |